Computed electron affinities of radicals (gas phase, 298.15 K, ±0.5 kcal/mol):

radical: anion, electron affinity (kcal/mol)
[C]#CCCC(O)Br: [C-]#CCCC(O)Br, 83.9
CSC[N]C(=O)NCN: CSC[N-]C(=O)NCN, 64.8
CSCNC(=O)[N]CN: CSCNC(=O)[N-]CN, 65.7
N#CC1(CC[O])CCC1: N#CC1(CC[O-])CCC1, 55.4